## Bond dissociation enthalpy by substituent (calculated, gas phase, 298.15 K, from a machine-learned potential, ±0.5 kcal/mol)

substituent: molecule | product | bond dissociation enthalpy (kcal/mol)
phenyl: N#Cc1nc(-c2ccccc2)c[nH]1 | N#Cc1nc(-c2ccccc2)[c][nH]1 + [H] | 120.4
benzyl: N#Cc1nc(Cc2ccccc2)c[nH]1 | N#Cc1nc(Cc2ccccc2)[c][nH]1 + [H] | 120.5
tert-butyl: CC(C)(C)c1c[nH]c(C#N)n1 | CC(C)(C)c1[c][nH]c(C#N)n1 + [H] | 120.5
ethyl: CCc1c[nH]c(C#N)n1 | CCc1[c][nH]c(C#N)n1 + [H] | 120.7
isopropyl: CC(C)c1c[nH]c(C#N)n1 | CC(C)c1[c][nH]c(C#N)n1 + [H] | 120.7
vinyl: C=Cc1c[nH]c(C#N)n1 | C=Cc1[c][nH]c(C#N)n1 + [H] | 120.8
aminomethyl: N#Cc1nc(CN)c[nH]1 | N#Cc1nc(CN)[c][nH]1 + [H] | 120.8
H: N#Cc1ncc[nH]1 | N#Cc1nc[c][nH]1 + [H] | 120.9
hydroxy: N#Cc1nc(O)c[nH]1 | N#Cc1nc(O)[c][nH]1 + [H] | 121.1
hydroxymethyl: N#Cc1nc(CO)c[nH]1 | N#Cc1nc(CO)[c][nH]1 + [H] | 121.2
ethynyl: C#Cc1c[nH]c(C#N)n1 | C#Cc1[c][nH]c(C#N)n1 + [H] | 121.7
mercapto: N#Cc1nc(S)c[nH]1 | N#Cc1nc(S)[c][nH]1 + [H] | 121.7
formyl: N#Cc1nc(C=O)c[nH]1 | N#Cc1nc(C=O)[c][nH]1 + [H] | 122.3
bromo: N#Cc1nc(Br)c[nH]1 | N#Cc1nc(Br)[c][nH]1 + [H] | 122.5
methoxy: COc1c[nH]c(C#N)n1 | COc1[c][nH]c(C#N)n1 + [H] | 122.5
carbamoyl: N#Cc1nc(C(N)=O)c[nH]1 | N#Cc1nc(C(N)=O)[c][nH]1 + [H] | 122.8
fluoro: N#Cc1nc(F)c[nH]1 | N#Cc1nc(F)[c][nH]1 + [H] | 123.0
carboxy: N#Cc1nc(C(=O)O)c[nH]1 | N#Cc1nc(C(=O)O)[c][nH]1 + [H] | 123.1
methylsulfonyl: CS(=O)(=O)c1c[nH]c(C#N)n1 | CS(=O)(=O)c1[c][nH]c(C#N)n1 + [H] | 123.4
nitro: N#Cc1nc([N+](=O)[O-])c[nH]1 | N#Cc1nc([N+](=O)[O-])[c][nH]1 + [H] | 123.5

vinyl: C=CCOC(=O)C(O)O | C=C[CH]OC(=O)C(O)O + [H] | 84.1
phenyl: O=C(OCc1ccccc1)C(O)O | O=C(O[CH]c1ccccc1)C(O)O + [H] | 87.4
ethynyl: C#CCOC(=O)C(O)O | C#C[CH]OC(=O)C(O)O + [H] | 87.8
cyano: N#CCOC(=O)C(O)O | N#C[CH]OC(=O)C(O)O + [H] | 91.3
acetyl: CC(=O)COC(=O)C(O)O | CC(=O)[CH]OC(=O)C(O)O + [H] | 92.3
carboxy: O=C(O)COC(=O)C(O)O | O=C(O)[CH]OC(=O)C(O)O + [H] | 93.9
methylthio: CSCOC(=O)C(O)O | CS[CH]OC(=O)C(O)O + [H] | 94.9
carbamoyl: NC(=O)COC(=O)C(O)O | NC(=O)[CH]OC(=O)C(O)O + [H] | 95.3
dimethylamino: CN(C)COC(=O)C(O)O | CN(C)[CH]OC(=O)C(O)O + [H] | 96.0
mercapto: O=C(OCS)C(O)O | O=C(O[CH]S)C(O)O + [H] | 97.3
amino: NCOC(=O)C(O)O | N[CH]OC(=O)C(O)O + [H] | 97.4
hydroxy: O=C(OCO)C(O)O | O=C(O[CH]O)C(O)O + [H] | 98.6
chloro: O=C(OCCl)C(O)O | O=C(O[CH]Cl)C(O)O + [H] | 99.0
tert-butyl: CC(C)(C)COC(=O)C(O)O | CC(C)(C)[CH]OC(=O)C(O)O + [H] | 99.4
hydroxymethyl: O=C(OCCO)C(O)O | O=C(O[CH]CO)C(O)O + [H] | 99.8
nitro: O=C(OC[N+](=O)[O-])C(O)O | O=C(O[CH][N+](=O)[O-])C(O)O + [H] | 99.9
H: COC(=O)C(O)O | [CH2]OC(=O)C(O)O + [H] | 100.1
methylsulfonyl: CS(=O)(=O)COC(=O)C(O)O | CS(=O)(=O)[CH]OC(=O)C(O)O + [H] | 100.3
trifluoromethyl: O=C(OCC(F)(F)F)C(O)O | O=C(O[CH]C(F)(F)F)C(O)O + [H] | 100.7
acetoxy: CC(=O)OCOC(=O)C(O)O | CC(=O)O[CH]OC(=O)C(O)O + [H] | 101.8

benzyl: NC(CS)CCc1ccccc1 | [NH]C(CS)CCc1ccccc1 + [H] | 100.3
tert-butyl: CC(C)(C)CC(N)CS | CC(C)(C)CC([NH])CS + [H] | 100.4
amino: NCC(N)CS | [NH]C(CN)CS + [H] | 100.7
isopropyl: CC(C)CC(N)CS | CC(C)CC([NH])CS + [H] | 100.7
cyclopropyl: NC(CS)CC1CC1 | [NH]C(CS)CC1CC1 + [H] | 100.8
ethyl: CCCC(N)CS | CCCC([NH])CS + [H] | 100.9
methylthio: CSCC(N)CS | CSCC([NH])CS + [H] | 101.0
H: CC(N)CS | CC([NH])CS + [H] | 101.0
acetyl: CC(=O)CC(N)CS | CC(=O)CC([NH])CS + [H] | 101.1
nitro: NC(CS)C[N+](=O)[O-] | [NH]C(CS)C[N+](=O)[O-] + [H] | 101.4
vinyl: C=CCC(N)CS | C=CCC([NH])CS + [H] | 101.5
cyano: N#CCC(N)CS | N#CCC([NH])CS + [H] | 101.5
acetamido: CC(=O)NCC(N)CS | CC(=O)NCC([NH])CS + [H] | 101.6
methylsulfonyl: CS(=O)(=O)CC(N)CS | CS(=O)(=O)CC([NH])CS + [H] | 101.7
formyl: NC(CS)CC=O | [NH]C(CS)CC=O + [H] | 101.8
chloro: NC(CS)CCl | [NH]C(CS)CCl + [H] | 101.9
fluoro: NC(CF)CS | [NH]C(CF)CS + [H] | 101.9
acetoxy: CC(=O)OCC(N)CS | CC(=O)OCC([NH])CS + [H] | 102.2
carboxy: NC(CS)CC(=O)O | [NH]C(CS)CC(=O)O + [H] | 102.3
hydroxymethyl: NC(CS)CCO | [NH]C(CS)CCO + [H] | 102.7